Calculated conformers of COC[C@@H]1C=C[C@@H]([N+](=O)[O-])C=C1 (isolated molecules, atoms numbered as in the SMILES, hydrogens last, ±0.4 kJ/mol)

| conformer | shape | energy above the lowest (kJ/mol) |
| --- | --- | --- |
| 1 | C1-O2-C3-C4 -178°; O2-C3-C4-C5 -171°; C6-C7-N8-O9 -165° | 0.0 |
| 2 | C1-O2-C3-C4 179°; O2-C3-C4-C5 63°; C6-C7-N8-O9 62° | 4.8 |
| 3 | C1-O2-C3-C4 76°; O2-C3-C4-C5 -177°; C6-C7-N8-O9 51° | 6.4 |
| 4 | C1-O2-C3-C4 95°; O2-C3-C4-C5 58°; C6-C7-N8-O9 -121° | 12.2 |